Conformers (computed, gas phase, atoms numbered as in the SMILES, hydrogens last, ±0.4 kJ/mol):

**CC/C=C/C(=O)OC**

conformer: shape | relative energy (kJ/mol)
1: C1-C2-C3-C4 0°; C3-C4-C5-O6 1°; C4-C5-O7-C8 -180° | 0.00
2: C1-C2-C3-C4 119°; C3-C4-C5-O6 -1°; C4-C5-O7-C8 180° | 0.57
3: C1-C2-C3-C4 0°; C3-C4-C5-O6 -180°; C4-C5-O7-C8 -180° | 2.65
4: C1-C2-C3-C4 119°; C3-C4-C5-O6 180°; C4-C5-O7-C8 -180° | 3.03

**CC/C=C\C(=O)OC**

1: C1-C2-C3-C4 93°; C3-C4-C5-O6 -10°; C4-C5-O7-C8 179° | 0.00
2: C1-C2-C3-C4 -99°; C3-C4-C5-O6 11°; C4-C5-O7-C8 -179° | 0.08
3: C1-C2-C3-C4 93°; C3-C4-C5-O6 174°; C4-C5-O7-C8 -180° | 6.41
4: C1-C2-C3-C4 -174°; C3-C4-C5-O6 177°; C4-C5-O7-C8 -179° | 7.95

**CC/C=C\CC**

1: C1-C2-C3-C4 -117°; C3-C4-C5-C6 117° | 0.00
2: C1-C2-C3-C4 -107°; C3-C4-C5-C6 -119° | 0.17

**CC/C=C\CC1CCC1**

1: C1-C2-C3-C4 -118°; C3-C4-C5-C6 107°; C4-C5-C6-C7 -175° | 0.00
2: C1-C2-C3-C4 112°; C3-C4-C5-C6 110°; C4-C5-C6-C7 -175° | 1.06
3: C1-C2-C3-C4 -115°; C3-C4-C5-C6 107°; C4-C5-C6-C7 65° | 2.20
4: C1-C2-C3-C4 114°; C3-C4-C5-C6 109°; C4-C5-C6-C7 169° | 2.23
5: C1-C2-C3-C4 108°; C3-C4-C5-C6 -110°; C4-C5-C6-C7 -65° | 2.26

**CC/C=C\CCC**

1: C1-C2-C3-C4 -117°; C3-C4-C5-C6 114°; C4-C5-C6-C7 -66° | 0.00
2: C1-C2-C3-C4 111°; C3-C4-C5-C6 111°; C4-C5-C6-C7 -68° | 0.65
3: C1-C2-C3-C4 115°; C3-C4-C5-C6 -111°; C4-C5-C6-C7 -178° | 1.07
4: C1-C2-C3-C4 117°; C3-C4-C5-C6 107°; C4-C5-C6-C7 176° | 1.11
5: C1-C2-C3-C4 107°; C3-C4-C5-C6 100°; C4-C5-C6-C7 62° | 3.39

**CC/C=C/CCC(=O)O**

1: C1-C2-C3-C4 118°; C3-C4-C5-C6 115°; C4-C5-C6-C7 67°; C5-C6-C7-O8 11°; C6-C7-O9-H21 -179° | 0.00
2: C1-C2-C3-C4 119°; C3-C4-C5-C6 109°; C4-C5-C6-C7 -71°; C5-C6-C7-O8 -31°; C6-C7-O9-H21 177° | 0.47
3: C1-C2-C3-C4 118°; C3-C4-C5-C6 117°; C4-C5-C6-C7 178°; C5-C6-C7-O8 -1°; C6-C7-O9-H21 -180° | 0.82
4: C1-C2-C3-C4 118°; C3-C4-C5-C6 -117°; C4-C5-C6-C7 -180°; C5-C6-C7-O8 0°; C6-C7-O9-H21 180° | 0.93
5: C1-C2-C3-C4 0°; C3-C4-C5-C6 -111°; C4-C5-C6-C7 71°; C5-C6-C7-O8 31°; C6-C7-O9-H21 -178° | 1.36